A distorted molecule, calculated positions (nm) and forces (kJ/mol/nm, ±9). Atoms in the order of the SMILES, hydrogens last

## CN(C)C[SiH2]CC#N

Energy above the relaxed shape: 802.2 kJ/mol

Positions:
C1 -0.2314 0.0322 0.0056
N2 -0.0791 0.0277 0.0537
C3 -0.0410 0.1262 0.1809
C4 0.0100 0.0631 -0.0886
Si5 0.1551 0.0164 -0.0487
C6 0.1674 -0.1675 -0.0188
C7 0.1021 -0.2324 -0.1413
N8 0.0383 -0.2666 -0.2182
H9 -0.2614 0.1472 -0.0028
H10 -0.2703 -0.0045 0.0888
H11 -0.2400 -0.0335 -0.0795
H12 -0.0882 0.2381 0.1580
H13 -0.1252 0.0857 0.2500
H14 0.0469 0.0947 0.1908
H15 -0.0509 0.0315 -0.1389
H16 0.0103 0.1888 -0.0688
H17 0.2409 0.0636 -0.1669
H18 0.2421 0.0763 0.0765
H19 0.1076 -0.1811 0.0694
H20 0.2526 -0.2236 -0.0346

Forces:
C1 4285 4109 -806
N2 -27 918 -986
C3 -12360 1481 -3707
C4 544 11816 12078
Si5 11343 -1887 1832
C6 -2115 -252 -3016
C7 8063 6285 13247
N8 -9127 -5377 -11906
H9 316 -2398 -469
H10 -2489 -1668 3151
H11 -219 273 -245
H12 2257 -2346 442
H13 2060 526 -423
H14 7054 -1148 1758
H15 -10457 -5296 -10393
H16 -113 -3003 -1500
H17 -99 -488 554
H18 -1559 -388 -1268
H19 -44 -827 297
H20 2687 -327 1360

Bond to hydrogen, length, relaxed length, force on H away from its neighbour:
C1–H9 0.1191 0.1101 -2361
C1–H10 0.0989 0.1089 4248
C1–H11 0.1079 0.1088 44
C3–H12 0.1236 0.1101 -3068
C3–H13 0.1162 0.1088 -1927
C3–H14 0.0939 0.1088 7174
C4–H15 0.0851 0.1094 15598
C4–H16 0.1273 0.1102 -3200
Si5–H17 0.1535 0.1475 -632
Si5–H18 0.1638 0.1477 -1939
C6–H19 0.1074 0.1091 373
C6–H20 0.1032 0.1089 2187